Conformers, computed (gas phase, atoms numbered as in the SMILES, hydrogens last, ±0.4 kJ/mol)

**CC(=O)c1ccc(NC(=O)c2ccc3c(C)ncnc3c2)c(Cl)c1**

| conformer | shape | ΔE (kJ/mol) |
| --- | --- | --- |
| 1 | C1-C2-C4-C5 -1°; C6-C7-N8-C9 1°; C7-N8-C9-O10 2°; N8-C9-C11-C12 -159° | 0.00 |
| 2 | C1-C2-C4-C5 -179°; C6-C7-N8-C9 8°; C7-N8-C9-O10 2°; N8-C9-C11-C12 -155° | 1.83 |
| 3 | C1-C2-C4-C5 -1°; C6-C7-N8-C9 -3°; C7-N8-C9-O10 -2°; N8-C9-C11-C12 -26° | 4.22 |
| 4 | C1-C2-C4-C5 -179°; C6-C7-N8-C9 -4°; C7-N8-C9-O10 -1°; N8-C9-C11-C12 -26° | 6.59 |

**N#Cc1cc(C=O)oc1C#N**

| conformer | shape | ΔE (kJ/mol) |
| --- | --- | --- |
| 1 | C4-C5-C6-O7 0° | 0.00 |
| 2 | C4-C5-C6-O7 180° | 3.68 |

**CO[C@]1(C)C[C@]1(Cc1ncncn1)P(C)C**

| conformer | shape | ΔE (kJ/mol) |
| --- | --- | --- |
| 1 | C1-O2-C3-C4 -62°; C5-C6-C7-C8 161°; C6-C7-C8-N9 -62°; C5-C6-P14-C15 -9° | 0.00 |
| 2 | C1-O2-C3-C4 77°; C5-C6-C7-C8 156°; C6-C7-C8-N9 -60°; C5-C6-P14-C15 -147° | 1.63 |
| 3 | C1-O2-C3-C4 -70°; C5-C6-C7-C8 146°; C6-C7-C8-N9 -24°; C5-C6-P14-C15 175° | 2.46 |
| 4 | C1-O2-C3-C4 81°; C5-C6-C7-C8 -30°; C6-C7-C8-N9 -83°; C5-C6-P14-C15 107° | 4.15 |
| 5 | C1-O2-C3-C4 -67°; C5-C6-C7-C8 -76°; C6-C7-C8-N9 -115°; C5-C6-P14-C15 74° | 5.78 |